## Computed acidities (isolated molecules, 298.15 K, machine-learned potential, ±0.5 kcal/mol)

### CC(CO)CCCN

ion formed,atom,deprotonation enthalpy (kcal/mol)
CC(C[O-])CCCN,O,367.1

### CC(CO)CCCO

ion formed,atom,deprotonation enthalpy (kcal/mol)
CC(CO)CCC[O-],O,356.2
CC(C[O-])CCCO,O,356.8

### CC(CO)CCF

ion formed,atom,deprotonation enthalpy (kcal/mol)
CC(C[O-])CCF,O,369.5